Calculated tautomeric equilibria (gas phase, 298.15 K, from a machine-learned potential, ±0.016 eV)

tautomer A,tautomer B,ΔH (A to B) (eV),ΔG (A to B) (eV)
NCCC(=O)NCO,NCCC(O)=NCO,0.597,0.584
NCCC(=O)NCO,NCC=C(O)NCO,0.939,0.947